Conformers, computed (isolated molecules, atoms numbered as in the SMILES, hydrogens last, ±0.4 kJ/mol)

C[C@@H](CCF)OC(=O)CCN:

| conformer | shape | ΔE (kJ/mol) |
| --- | --- | --- |
| 1 | C1-C2-C3-C4 -177°; C2-C3-C4-F5 177°; C1-C2-O6-C7 142°; C2-O6-C7-O8 1°; O6-C7-C9-C10 -173° | 0.0 |
| 2 | C1-C2-C3-C4 -177°; C2-C3-C4-F5 178°; C1-C2-O6-C7 143°; C2-O6-C7-O8 -1°; O6-C7-C9-C10 -122° | 1.5 |
| 3 | C1-C2-C3-C4 60°; C2-C3-C4-F5 178°; C1-C2-O6-C7 81°; C2-O6-C7-O8 0°; O6-C7-C9-C10 -177° | 3.7 |
| 4 | C1-C2-C3-C4 60°; C2-C3-C4-F5 178°; C1-C2-O6-C7 153°; C2-O6-C7-O8 -1°; O6-C7-C9-C10 -175° | 4.4 |
| 5 | C1-C2-C3-C4 -177°; C2-C3-C4-F5 63°; C1-C2-O6-C7 81°; C2-O6-C7-O8 0°; O6-C7-C9-C10 -179° | 6.0 |

C=C/C=C/C(=O)CO:

| conformer | shape | ΔE (kJ/mol) |
| --- | --- | --- |
| 1 | C1-C2-C3-C4 -180°; C3-C4-C5-O6 0°; C4-C5-C7-O8 -180°; C5-C7-O8-H16 0°; hydrogen bond O8-H···O6 2.01 Å | 0.0 |
| 2 | C1-C2-C3-C4 -180°; C3-C4-C5-O6 -180°; C4-C5-C7-O8 -180°; C5-C7-O8-H16 0°; hydrogen bond O8-H···O6 1.98 Å | 0.8 |
| 3 | C1-C2-C3-C4 31°; C3-C4-C5-O6 2°; C4-C5-C7-O8 179°; C5-C7-O8-H16 0°; hydrogen bond O8-H···O6 2.02 Å | 13.0 |
| 4 | C1-C2-C3-C4 28°; C3-C4-C5-O6 180°; C4-C5-C7-O8 -179°; C5-C7-O8-H16 -1°; hydrogen bond O8-H···O6 1.99 Å | 13.8 |
| 5 | C1-C2-C3-C4 -180°; C3-C4-C5-O6 0°; C4-C5-C7-O8 0°; C5-C7-O8-H16 -178° | 17.7 |

16
C=C/C=C/C(=O)CO conformer 1, 0.0 kJ/mol
C 2.21 2.16 1.68
C 1.25 1.23 1.62
C 0.74 0.72 0.36
C -0.22 -0.22 0.27
C -0.70 -0.69 -1.05
O -0.26 -0.27 -2.11
C -1.78 -1.74 -1.05
O -2.14 -2.09 -2.35
H 2.64 2.57 0.78
H 2.58 2.53 2.62
H 0.83 0.82 2.53
H 1.16 1.12 -0.55
H -0.67 -0.65 1.15
H -2.64 -1.34 -0.50
H -1.41 -2.61 -0.49
H -1.58 -1.55 -2.92

16
C=C/C=C/C(=O)CO conformer 2, 0.8 kJ/mol
C -2.23 2.01 -1.20
C -1.60 1.61 -0.09
C -0.59 0.58 -0.10
C 0.05 0.16 1.01
C 1.08 -0.89 1.02
O 1.62 -1.23 2.05
C 1.49 -1.56 -0.28
O 2.47 -2.53 -0.05
H -2.00 1.57 -2.17
H -2.99 2.79 -1.18
H -1.84 2.07 0.86
H -0.35 0.13 -1.06
H -0.17 0.59 1.98
H 1.85 -0.80 -0.97
H 0.60 -2.02 -0.73
H 2.63 -2.50 0.91

16
C=C/C=C/C(=O)CO conformer 3, 13.0 kJ/mol
C 2.88 -0.78 0.81
C 2.49 0.39 0.30
C 1.17 0.64 -0.28
C 0.03 0.04 0.11
C -1.25 0.35 -0.55
O -1.37 1.13 -1.48
C -2.48 -0.34 -0.00
O -3.63 0.04 -0.70
H 2.22 -1.64 0.80
H 3.86 -0.91 1.22
H 3.19 1.21 0.27
H 1.09 1.38 -1.07
H 0.02 -0.67 0.93
H -2.57 -0.10 1.06
H -2.32 -1.42 -0.07
H -3.33 0.67 -1.37

16
C=C/C=C/C(=O)CO conformer 4, 13.8 kJ/mol
C -2.05 1.62 1.68
C -2.02 1.05 0.47
C -0.86 0.38 -0.10
C 0.10 -0.23 0.62
C 1.28 -0.87 0.02
O 2.12 -1.41 0.71
C 1.46 -0.88 -1.49
O 2.63 -1.55 -1.84
H -1.18 1.64 2.32
H -2.95 2.09 2.05
H -2.90 1.10 -0.16
H -0.79 0.37 -1.18
H 0.05 -0.29 1.70
H 0.59 -1.36 -1.95
H 1.49 0.16 -1.84
H 3.03 -1.83 -1.01

C/N=C(/CCl)Oc1ccccc1:

| conformer | shape | ΔE (kJ/mol) |
| --- | --- | --- |
| 1 | N2-C3-C4-Cl5 114°; N2-C3-O6-C7 150°; C3-O6-C7-C8 125° | 0.0 |
| 2 | N2-C3-C4-Cl5 113°; N2-C3-O6-C7 153°; C3-O6-C7-C8 121° | 0.2 |
| 3 | N2-C3-C4-Cl5 118°; N2-C3-O6-C7 -58°; C3-O6-C7-C8 -26° | 0.5 |
| 4 | N2-C3-C4-Cl5 117°; N2-C3-O6-C7 88°; C3-O6-C7-C8 -7° | 6.5 |

C/N=C(\CCl)Oc1ccccc1:

| conformer | shape | ΔE (kJ/mol) |
| --- | --- | --- |
| 1 | N2-C3-C4-Cl5 80°; N2-C3-O6-C7 -5°; C3-O6-C7-C8 103° | 0.0 |
| 2 | N2-C3-C4-Cl5 77°; N2-C3-O6-C7 128°; C3-O6-C7-C8 149° | 16.4 |

COC(=O)[C@@H]1CNCCCN1:

| conformer | shape | ΔE (kJ/mol) |
| --- | --- | --- |
| 1 | C1-O2-C3-O4 0°; O2-C3-C5-C6 -52° | 0.0 |
| 2 | C1-O2-C3-O4 -1°; O2-C3-C5-C6 -80° | 2.7 |
| 3 | C1-O2-C3-O4 -2°; O2-C3-C5-C6 91° | 4.3 |
| 4 | C1-O2-C3-O4 -1°; O2-C3-C5-C6 -86° | 5.0 |
| 5 | C1-O2-C3-O4 0°; O2-C3-C5-C6 159° | 5.7 |

CCC(=O)NCS:

| conformer | shape | ΔE (kJ/mol) |
| --- | --- | --- |
| 1 | C1-C2-C3-O4 29°; C2-C3-N5-C6 -169°; C3-N5-C6-S7 74°; N5-C6-S7-H16 -70° | 0.0 |
| 2 | C1-C2-C3-O4 19°; C2-C3-N5-C6 -170°; C3-N5-C6-S7 74°; N5-C6-S7-H16 -70° | 0.0 |
| 3 | C1-C2-C3-O4 16°; C2-C3-N5-C6 174°; C3-N5-C6-S7 -75°; N5-C6-S7-H16 70° | 0.4 |
| 4 | C1-C2-C3-O4 122°; C2-C3-N5-C6 -172°; C3-N5-C6-S7 75°; N5-C6-S7-H16 -70° | 4.9 |

16
CCC(=O)NCS conformer 1, 0.0 kJ/mol
C -1.31 0.21 -2.19
C -1.25 -0.16 -0.72
C 0.12 0.07 -0.13
O 0.89 0.92 -0.54
N 0.45 -0.75 0.92
C 1.62 -0.46 1.70
S 1.47 0.97 2.82
H -0.99 1.24 -2.33
H -0.64 -0.42 -2.78
H -2.32 0.10 -2.58
H -1.55 -1.20 -0.57
H -1.95 0.45 -0.15
H -0.29 -1.26 1.36
H 2.45 -0.27 1.02
H 1.86 -1.31 2.33
H 1.45 1.88 1.83

16
CCC(=O)NCS conformer 2, 0.0 kJ/mol
C -1.87 -1.67 -0.51
C -1.38 -0.24 -0.38
C 0.05 -0.16 0.11
O 0.82 -1.10 0.06
N 0.42 1.05 0.62
C 1.81 1.30 0.90
S 2.86 1.56 -0.56
H -1.86 -2.17 0.46
H -2.88 -1.70 -0.90
H -1.22 -2.24 -1.18
H -2.02 0.33 0.29
H -1.42 0.26 -1.35
H -0.17 1.84 0.43
H 1.90 2.20 1.50
H 2.20 0.46 1.46
H 2.79 0.28 -0.97

16
CCC(=O)NCS conformer 3, 0.4 kJ/mol
C 2.23 1.17 0.05
C 1.35 0.08 0.63
C 0.13 -0.19 -0.22
O 0.02 0.20 -1.37
N -0.85 -0.93 0.37
C -2.10 -1.13 -0.31
S -3.22 0.31 -0.30
H 1.68 2.11 -0.02
H 3.11 1.32 0.67
H 2.55 0.91 -0.95
H 1.03 0.32 1.64
H 1.90 -0.86 0.70
H -0.84 -1.00 1.37
H -1.89 -1.41 -1.34
H -2.65 -1.94 0.18
H -2.46 1.04 -1.12

16
CCC(=O)NCS conformer 4, 4.9 kJ/mol
C -1.72 -0.64 1.44
C -1.28 -0.94 0.01
C 0.17 -0.58 -0.26
O 0.99 -1.38 -0.65
N 0.51 0.73 -0.02
C 1.81 1.20 -0.40
S 2.02 1.49 -2.19
H -1.08 -1.15 2.16
H -2.74 -0.98 1.60
H -1.69 0.42 1.67
H -1.37 -1.99 -0.22
H -1.90 -0.39 -0.70
H -0.24 1.40 0.06
H 2.00 2.15 0.08
H 2.54 0.47 -0.08
H 1.99 0.19 -2.51